Conformers of C=C[C@H](c1ccc(Cl)cc1)[S@](C)=O, computed (isolated molecules, atoms numbered as in the SMILES, hydrogens last, machine-learned potential, ±0.4 kJ/mol)

conformer: shape, ΔE (kJ/mol)
- 1: C1-C2-C3-C4 -126°; C2-C3-C4-C5 -56°; C2-C3-S11-C12 176°, 0.0
- 2: C1-C2-C3-C4 -8°; C2-C3-C4-C5 -62°; C2-C3-S11-C12 -178°, 1.7
- 3: C1-C2-C3-C4 -155°; C2-C3-C4-C5 -21°; C2-C3-S11-C12 57°, 4.2
- 4: C1-C2-C3-C4 -21°; C2-C3-C4-C5 143°; C2-C3-S11-C12 62°, 5.0
- 5: C1-C2-C3-C4 -128°; C2-C3-C4-C5 127°; C2-C3-S11-C12 -67°, 5.6